Calculated positions (Å) and forces (kcal/mol/Å, ±0.2), distorted molecules. Atoms in the order of the SMILES, hydrogens last

C=C(CO/C=C/c1ccc(N)cc1)C(N)=O

Energy above the relaxed shape: 177.9 kcal/mol

Positions:
C1 1.197 -1.853 -4.494
C2 1.355 -0.593 -3.758
C3 0.498 -0.548 -2.285
O4 1.487 -0.147 -1.469
C5 0.927 0.074 -0.078
C6 -0.347 -0.211 0.178
C7 -0.724 -0.036 1.588
C8 0.107 -0.252 2.594
C9 -0.465 -0.094 3.953
C10 -1.662 0.339 4.189
N11 -2.177 0.542 5.499
C12 -2.657 0.491 3.272
C13 -2.236 0.278 1.831
C14 2.132 0.555 -4.245
N15 2.173 1.669 -3.645
O16 2.554 0.522 -5.511
H17 1.908 -1.826 -5.272
H18 0.806 -2.612 -4.086
H19 -0.259 0.330 -2.409
H20 0.043 -1.354 -2.228
H21 1.866 0.287 0.498
H22 -1.134 -0.393 -0.721
H23 1.000 -0.526 2.600
H24 0.188 -0.223 4.785
H25 -3.363 0.415 5.620
H26 -1.764 0.040 6.204
H27 -3.680 0.811 3.338
H28 -2.789 0.568 0.960
H29 2.160 1.492 -2.469
H30 2.689 2.375 -3.905

Forces:
C1 106.3 246.4 6.6
C2 -74.9 -112.2 23.7
C3 93.7 231.5 -164.5
O4 -7.1 8.8 114.5
C5 68.5 -22.2 -77.7
C6 -21.4 15.1 -22.5
C7 -133.4 6.0 -53.1
C8 -182.7 52.3 116.9
C9 118.4 -20.6 -64.0
C10 -125.0 10.2 78.8
N11 -111.5 28.2 -13.6
C12 17.8 -7.1 -193.3
C13 80.8 8.7 94.9
C14 17.7 -73.6 -204.9
N15 -72.6 -42.8 235.2
O16 -26.2 -9.3 103.1
H17 3.4 -16.5 -30.8
H18 -73.3 -126.8 62.6
H19 19.4 -33.8 2.4
H20 -86.1 -179.8 33.0
H21 -40.5 -1.2 -0.1
H22 46.0 8.4 62.5
H23 174.6 -54.3 -16.2
H24 11.0 -5.7 9.6
H25 111.4 9.0 -17.8
H26 28.5 -31.7 42.6
H27 -1.4 0.5 21.2
H28 -13.0 -5.1 -1.5
H29 -5.4 21.1 -97.2
H30 77.0 96.5 -50.5

CC(=O)N[C@H]1CCC[C@@H](OS(C)(=O)=O)C1

Energy above the relaxed shape: 58.4 kcal/mol

Positions:
C1 0.967 3.752 2.841
C2 1.016 3.118 1.455
O3 1.294 3.733 0.483
N4 0.673 1.763 1.423
C5 0.641 1.052 0.242
C6 2.045 0.640 -0.262
C7 1.949 -0.062 -1.612
C8 1.025 -1.436 -1.442
C9 -0.328 -0.915 -0.931
O10 -1.086 -2.178 -0.785
S11 -2.533 -2.116 -0.545
C12 -3.056 -3.683 -1.185
O13 -2.854 -2.118 0.912
O14 -3.142 -1.062 -1.330
C15 -0.287 -0.188 0.335
H16 0.585 3.072 3.624
H17 1.892 4.138 3.066
H18 0.195 4.510 2.878
H19 0.376 1.282 2.253
H20 0.210 1.709 -0.598
H21 2.368 0.157 0.431
H22 2.668 1.555 -0.450
H23 1.463 0.573 -2.384
H24 2.953 -0.400 -1.870
H25 1.528 -2.034 -0.688
H26 0.961 -1.884 -2.365
H27 -0.788 -0.440 -1.690
H28 -2.777 -3.679 -2.193
H29 -2.474 -4.394 -0.658
H30 -4.038 -3.785 -0.994
H31 -1.325 0.149 0.669
H32 0.179 -0.842 1.138

Forces:
C1 -63.7 -37.2 -3.6
C2 -27.4 -41.7 57.5
O3 15.3 23.3 -45.2
N4 3.4 36.8 40.1
C5 -17.2 -4.3 -100.2
C6 -98.4 159.8 -189.7
C7 -27.5 -51.9 18.1
C8 29.7 99.3 50.7
C9 54.8 -78.6 12.8
O10 78.5 -8.4 -8.6
S11 -146.3 14.9 79.6
C12 78.3 30.4 12.0
O13 23.8 -0.2 -71.3
O14 16.5 -14.2 8.6
C15 4.7 26.4 62.0
H16 16.8 -2.3 -7.9
H17 46.4 21.9 15.6
H18 4.0 12.5 -11.4
H19 2.2 7.9 4.3
H20 9.6 -13.5 27.5
H21 105.5 -141.9 177.6
H22 -14.4 -14.8 14.1
H23 14.7 -6.9 10.2
H24 -3.8 4.9 -12.7
H25 -3.8 -6.7 -1.8
H26 -8.1 -29.3 -43.6
H27 -38.6 46.2 -54.9
H28 0.5 -3.6 -35.5
H29 8.6 -19.6 11.2
H30 -76.2 -6.0 11.1
H31 30.8 -13.0 -8.9
H32 -18.9 9.7 -17.7

C=C(F)CO/C=C\CC(C)=O

Energy above the relaxed shape: 8.5 kcal/mol

Positions:
C1 1.141 -2.995 0.127
C2 -0.090 -3.054 0.533
F3 -0.668 -4.144 1.024
C4 -1.080 -1.939 0.550
O5 -0.571 -0.714 0.145
C6 0.240 -0.059 1.025
C7 0.993 1.009 0.609
C8 1.065 1.516 -0.701
C9 0.189 2.771 -0.815
C10 -1.273 2.558 -1.026
O11 0.671 3.853 -0.713
H12 1.738 -3.903 0.120
H13 1.512 -2.087 -0.282
H14 -1.975 -2.172 -0.073
H15 -1.469 -1.829 1.612
H16 0.173 -0.398 2.037
H17 1.575 1.477 1.414
H18 0.692 0.784 -1.448
H19 2.070 1.819 -1.024
H20 -1.449 2.211 -2.050
H21 -1.778 3.484 -0.857
H22 -1.639 1.791 -0.369

Forces:
C1 28.2 -26.3 -9.5
C2 -34.2 21.7 2.8
F3 0.0 -18.8 4.4
C4 -31.9 -0.2 34.2
O5 6.0 12.2 -18.4
C6 15.6 34.5 -27.3
C7 -12.1 -59.0 95.1
C8 -2.9 18.7 -85.0
C9 -2.2 -33.3 -3.4
C10 2.0 -6.2 -10.9
O11 15.3 38.2 3.2
H12 1.2 7.6 1.6
H13 6.2 10.4 -3.4
H14 18.3 2.8 6.7
H15 7.3 -7.3 -22.0
H16 3.6 -1.9 11.5
H17 -7.0 -2.0 -9.8
H18 3.4 6.1 11.0
H19 -4.3 -2.1 7.7
H20 1.3 2.1 3.3
H21 -9.5 11.2 0.7
H22 -4.4 -8.6 7.3

C#C[C@H]1CC[C@@H](C2CC2)C1

Energy above the relaxed shape: 112.7 kcal/mol

Positions:
C1 0.000 -4.339 -0.559
C2 0.226 -3.173 -0.730
C3 0.736 -1.730 -0.709
C4 -0.073 -0.988 -1.875
C5 -0.314 0.365 -1.392
C6 0.098 0.497 0.035
C7 -0.608 1.549 0.844
C8 -0.188 2.935 0.867
C9 0.159 2.116 2.186
C10 0.080 -0.861 0.550
H11 -0.095 -5.322 -0.609
H12 1.652 -1.687 -0.593
H13 0.570 -1.094 -2.700
H14 -0.801 -1.440 -1.859
H15 -1.490 0.698 -1.469
H16 0.189 1.123 -1.928
H17 1.330 0.849 0.041
H18 -1.664 1.369 0.925
H19 0.777 3.228 0.362
H20 -0.796 3.768 0.948
H21 -0.454 2.328 2.898
H22 1.076 1.800 2.343
H23 0.654 -1.236 1.375
H24 -0.980 -1.206 0.701

Forces:
C1 6.8 62.2 -5.5
C2 39.3 55.1 18.5
C3 -288.6 -15.6 5.4
C4 331.0 134.7 40.3
C5 -81.8 69.1 -5.1
C6 98.7 55.7 22.1
C7 21.4 -10.3 36.5
C8 99.5 -6.6 11.1
C9 -71.1 7.6 -180.5
C10 -11.3 -93.3 -21.4
H11 -14.1 -82.6 0.1
H12 203.9 12.4 6.9
H13 -0.4 2.6 -38.0
H14 -302.9 -191.5 -19.1
H15 59.6 -23.1 1.8
H16 10.1 18.6 -20.9
H17 -70.1 -18.8 -2.2
H18 -8.4 -1.4 7.0
H19 -28.3 -13.3 2.5
H20 -35.2 24.7 5.7
H21 -77.5 22.6 104.1
H22 95.5 -31.0 13.4
H23 4.7 18.5 21.8
H24 19.1 3.6 -4.3

C=CCCC(=O)/N=C/OC

Energy above the relaxed shape: 171.0 kcal/mol

Positions:
C1 1.875 -1.448 -0.201
C2 1.766 -0.541 -1.124
C3 1.613 0.722 -1.126
C4 0.080 1.109 -1.784
C5 -1.028 0.391 -1.116
O6 -1.931 -0.474 -1.868
N7 -1.069 0.451 0.203
C8 -1.472 -0.834 0.855
O9 -1.651 -0.922 2.145
C10 -1.520 0.324 2.707
H11 1.687 -1.151 0.727
H12 2.196 -2.498 -0.438
H13 1.997 -0.876 -2.265
H14 2.230 1.336 -1.534
H15 1.381 0.947 0.280
H16 -0.165 2.365 -1.564
H17 0.160 0.892 -2.887
H18 -1.359 -1.639 0.205
H19 -1.815 0.227 3.887
H20 -2.362 1.037 2.564
H21 -0.646 0.833 2.843

Forces:
C1 23.8 -77.5 -58.3
C2 72.5 -223.2 -139.2
C3 -222.6 169.1 168.3
C4 29.3 73.1 1.6
C5 -91.9 -127.6 -109.1
O6 106.5 105.1 84.7
N7 -46.5 -108.1 107.6
C8 50.9 150.9 -70.3
O9 15.4 -7.8 -44.2
C10 -115.0 37.5 154.3
H11 -11.3 19.5 94.9
H12 -15.7 28.9 9.2
H13 -11.4 0.3 53.9
H14 94.5 86.1 -52.4
H15 20.3 6.4 -89.5
H16 22.6 -82.8 -18.8
H17 -11.0 8.0 27.9
H18 -9.5 -42.5 -10.0
H19 18.9 -16.1 -54.2
H20 16.2 -13.0 -31.0
H21 63.9 13.8 -25.6

N#C[C@H]1CNC1=O

Energy above the relaxed shape: 2.1 kcal/mol

Positions:
N1 2.394 1.544 0.891
C2 1.354 1.011 0.807
C3 0.065 0.359 0.687
C4 -0.618 0.465 -0.752
N5 -0.583 -0.958 -0.803
C6 0.103 -1.153 0.375
O7 0.482 -2.124 0.972
H8 -0.609 0.622 1.485
H9 -1.608 0.885 -0.724
H10 -0.025 0.993 -1.496
H11 -0.845 -1.618 -1.545

Forces:
N1 -33.3 -17.2 -3.5
C2 32.5 17.9 6.4
C3 -1.3 6.9 -30.5
C4 8.2 24.3 14.7
N5 6.7 -36.9 -7.9
C6 -10.7 -19.5 5.3
O7 -0.6 10.5 -9.4
H8 -1.3 -0.2 6.7
H9 -9.8 4.0 1.4
H10 3.5 -2.6 1.0
H11 6.1 12.8 15.9

CC(C)(C)CSSCc1ccc(F)cc1

Energy above the relaxed shape: 102.0 kcal/mol

Positions:
C1 -1.106 3.180 0.641
C2 -0.184 2.084 0.142
C3 1.127 2.465 0.470
C4 -0.423 1.907 -1.305
C5 -0.560 0.806 0.921
S6 -2.237 0.162 0.606
S7 -2.390 -1.309 1.777
C8 -1.706 -2.671 0.745
C9 -0.352 -2.569 -0.003
C10 0.764 -2.802 0.788
C11 2.033 -2.538 0.322
C12 2.114 -2.153 -0.962
F13 3.312 -1.747 -1.497
C14 0.887 -1.808 -1.711
C15 -0.399 -2.121 -1.254
H16 -1.003 3.312 1.576
H17 -0.909 4.101 0.022
H18 -2.112 2.998 0.322
H19 1.542 3.383 -0.160
H20 1.246 2.638 1.552
H21 2.075 1.782 0.258
H22 -0.120 2.862 -1.906
H23 -1.354 1.713 -1.717
H24 0.251 1.093 -1.744
H25 0.204 0.015 0.556
H26 -0.280 1.053 1.920
H27 -1.854 -3.597 1.411
H28 -2.463 -3.042 -0.230
H29 0.626 -3.162 1.774
H30 2.993 -2.761 0.882
H31 1.122 -1.448 -2.822
H32 -1.142 -1.931 -1.756

Forces:
C1 -12.8 13.0 -183.9
C2 -101.8 -25.9 -6.2
C3 169.5 34.7 -8.3
C4 88.4 17.3 -76.2
C5 53.6 -27.8 -42.7
S6 10.1 76.5 -37.8
S7 8.9 -71.0 24.6
C8 -53.2 -80.6 -57.2
C9 -66.8 -20.7 121.2
C10 2.2 5.6 -10.7
C11 47.5 -34.3 33.4
C12 -44.5 66.3 -67.8
F13 -24.1 -16.1 7.1
C14 74.3 -8.9 -65.9
C15 235.8 -9.4 61.8
H16 11.1 29.2 156.2
H17 7.3 -11.6 23.5
H18 -18.4 -12.3 9.6
H19 -31.1 -30.2 35.6
H20 -2.2 10.2 -8.7
H21 -53.6 8.2 3.4
H22 -4.9 -31.5 27.2
H23 -51.7 -12.8 3.7
H24 -16.0 21.6 15.1
H25 -29.5 21.1 15.8
H26 -14.2 -8.7 27.4
H27 17.8 29.5 -16.3
H28 32.2 35.9 65.1
H29 -4.0 -3.9 17.2
H30 -34.1 9.6 -12.1
H31 -17.5 -14.5 58.9
H32 -178.6 41.5 -113.0

O=C(/C=C/CF)CB(O)O

Energy above the relaxed shape: 10.9 kcal/mol

Positions:
O1 0.667 0.424 -1.551
C2 0.489 -0.013 -0.423
C3 -0.807 -0.618 -0.031
C4 -1.814 -0.681 -0.903
C5 -3.146 -1.268 -0.608
F6 -3.211 -1.749 0.684
C7 1.581 0.049 0.608
B8 2.338 1.375 0.751
O9 2.966 1.900 1.770
O10 2.439 2.226 -0.459
H11 -0.918 -1.006 0.971
H12 -1.670 -0.281 -1.901
H13 -3.358 -2.096 -1.286
H14 -3.931 -0.518 -0.727
H15 2.333 -0.687 0.300
H16 1.217 -0.266 1.585
H17 2.854 1.318 2.519
H18 1.962 1.813 -1.191

Forces:
O1 -2.2 -4.6 4.5
C2 -1.1 7.3 -8.3
C3 1.5 -0.6 0.9
C4 -0.3 0.0 -0.5
C5 -0.4 0.4 0.1
F6 0.1 -0.1 0.4
C7 -8.4 -26.9 16.6
B8 -3.0 70.5 -134.0
O9 13.6 -0.4 44.5
O10 -4.1 -40.2 59.0
H11 -0.2 -0.3 0.4
H12 0.1 0.0 0.2
H13 0.1 0.0 -0.2
H14 0.4 -0.2 -0.1
H15 -0.5 -0.7 0.6
H16 -2.9 -6.9 -0.2
H17 5.9 3.4 11.9
H18 1.3 -1.0 4.5